Computed heats of reaction (isolated molecules, 298.15 K, from a machine-learned potential, ±4 kJ/mol)

reaction: type, reaction enthalpy (kJ/mol), ΔG (kJ/mol)
CN(C)c1cccc(OCCN)c1 + nitric acid (O[N+](=O)[O-]) = CN(C)c1cccc(OCCN)c1[N+](=O)[O-] + water (O): nitration of the aromatic ring with nitric acid, -95.1, -88.8
CN(C)c1cccc(OCCN)c1 + chlorine (ClCl) = CN(C)c1cccc(OCC(N)Cl)c1 + hydrogen chloride (Cl): chlorination of a saturated carbon, -143.5, -139.2